Calculated reaction enthalpies from bond strengths (gas phase, 298.15 K, bond dissociation enthalpies in kJ/mol, ±2 kJ/mol)

CC(N)C(=O)OCCN + S -> CS + NCCOC(=O)CN
Broken: C-C in CC(N)C(=O)OCCN 297, S-H in S 380
Formed: C-S in CS 311, C-H in NCCOC(=O)CN 339
ΔH = 677 - 650 = 27 kJ/mol

OOC=CCC1CC1 + O -> OC=CCC1CC1 + OO
Broken: C-O in OOC=CCC1CC1 343, O-H in O 496
Formed: C-O in OC=CCC1CC1 457, O-H in OO 364
ΔH = 839 - 821 = 18 kJ/mol